**Conformers of O=C(Nc1ccco1)Nc1ncnc2cn[nH]c12 (calculated, isolated molecules, atoms numbered as in the SMILES, hydrogens last, ±0.1 kcal/mol)**

conformer: shape | relative energy (kcal/mol)
- 1: O1-C2-N3-C4 0°; C2-N3-C4-C5 0°; O1-C2-N9-C10 0°; C2-N9-C10-N11 -179°; hydrogen bond N17-H···O1 1.94 Å | 0.00
- 2: O1-C2-N3-C4 179°; C2-N3-C4-C5 -179°; O1-C2-N9-C10 1°; C2-N9-C10-N11 179°; hydrogen bond N17-H···O1 1.93 Å | 0.18
- 3: O1-C2-N3-C4 -7°; C2-N3-C4-C5 97°; O1-C2-N9-C10 0°; C2-N9-C10-N11 -176°; hydrogen bond N17-H···O1 1.94 Å | 1.33
- 4: O1-C2-N3-C4 0°; C2-N3-C4-C5 180°; O1-C2-N9-C10 -180°; C2-N9-C10-N11 0°; hydrogen bond N3-H···N11 1.87 Å | 5.62
- 5: O1-C2-N3-C4 1°; C2-N3-C4-C5 -3°; O1-C2-N9-C10 170°; C2-N9-C10-N11 151° | 6.50